## Isomers, calculated (gas phase, 298.15 K, machine-learned potential, ±0.9 kJ/mol)

### C6H11N5O4S

isomer	relative enthalpy (kJ/mol)
Cn1c(O)nnc1C[C@H](/C=N\O)S(N)(=O)=O	0.0
Cn1c(O)nnc1C[C@H](/C=N/O)S(N)(=O)=O	1.0

### C8H10O

isomer	relative enthalpy (kJ/mol)
C#C/C=C(\O)CC(=C)C	0.0
C#C/C=C(/O)CC(=C)C	6.5